# Calculated geometry and vibrations of OCC[SiH2]OC[SiH3], C3H12O2Si2 (isolated molecules, Å, at the energy minimum)

Harmonic vibrations (cm^-1): 15, 47, 66, 103, 154, 184, 217, 232, 300, 422, 497, 525, 578, 608, 660, 731, 754, 776, 794, 872, 904, 933, 948, 957, 967, 994, 1008, 1093, 1098, 1185, 1193, 1276, 1311, 1315, 1394, 1430, 1461, 1485, 1530, 2220, 2232, 2251, 2264, 2272, 2992, 3006, 3027, 3072, 3087, 3096, 3770
Zero-point energy: 3.986 eV
Entropy at 298.15 K (vibrations below 60 cm^-1 counted as 60): 429.5 J/(mol K)
Rotational constants (GHz): 3.142, 0.827, 0.722

19
OCC[SiH2]OC[SiH3]
O 0.067 -0.544 0.172
H -2.353 0.209 0.341
O 1.419 1.735 1.294
H 0.120 -2.309 1.225
H 1.262 0.805 1.098
H -1.377 0.146 -1.842
Si 0.986 -2.787 -1.064
H 0.621 -2.295 -2.406
H 0.802 -4.251 -1.002
H 0.221 2.458 -0.958
Si -1.106 0.455 -0.421
C -0.487 2.189 -0.172
H 2.391 -2.447 -0.778
H 0.400 3.460 1.335
C 0.179 2.405 1.189
H -1.345 2.861 -0.272
C -0.125 -1.967 0.218
H -1.176 -2.225 0.048
H -0.499 2.100 1.995